Computed effects of one substituent (isolated molecules, 298.15 K, machine-learned potential, ±2 kJ/mol):

**Bond dissociation enthalpy**

substituent      molecule            product                     bond dissociation enthalpy (kJ/mol)
dimethylamino    CN(C)CC(O)CCl       CN(C)C[C](O)CCl + [H]       375.8
methylsulfonyl   CS(=O)(=O)CC(O)CCl  CS(=O)(=O)C[C](O)CCl + [H]  376.5
aminomethyl      NCCC(O)CCl          NCC[C](O)CCl + [H]          376.9
amino            NCC(O)CCl           NC[C](O)CCl + [H]           378.5
methylthio       CSCC(O)CCl          CSC[C](O)CCl + [H]          378.8
carbamoyl        NC(=O)CC(O)CCl      NC(=O)C[C](O)CCl + [H]      380.8
mercapto         OC(CS)CCl           O[C](CS)CCl + [H]           382.1
methoxycarbonyl  COC(=O)CC(O)CCl     COC(=O)C[C](O)CCl + [H]     382.2
hydroxymethyl    OCCC(O)CCl          OCC[C](O)CCl + [H]          382.5
tert-butyl       CC(C)(C)CC(O)CCl    CC(C)(C)C[C](O)CCl + [H]    382.8
acetyl           CC(=O)CC(O)CCl      CC(=O)C[C](O)CCl + [H]      383.1
formyl           O=CCC(O)CCl         O=CC[C](O)CCl + [H]         383.5
phenyl           OC(CCl)Cc1ccccc1    O[C](CCl)Cc1ccccc1 + [H]    387.5
fluoro           OC(CF)CCl           O[C](CF)CCl + [H]           388.5
isopropyl        CC(C)CC(O)CCl       CC(C)C[C](O)CCl + [H]       389.9
cyclopropyl      OC(CCl)CC1CC1       O[C](CCl)CC1CC1 + [H]       390.1
H                CC(O)CCl            C[C](O)CCl + [H]            390.5
trifluoromethyl  OC(CCl)CC(F)(F)F    O[C](CCl)CC(F)(F)F + [H]    392.0
ethynyl          C#CCC(O)CCl         C#CC[C](O)CCl + [H]         393.9
cyano            N#CCC(O)CCl         N#CC[C](O)CCl + [H]         400.7

substituent      molecule                  product                           bond dissociation enthalpy (kJ/mol)
aminomethyl      NCc1nc(C=O)cs1            NCc1nc(C=O)[c]s1 + [H]            497.1
benzyl           O=Cc1csc(Cc2ccccc2)n1     O=Cc1[c]sc(Cc2ccccc2)n1 + [H]     501.1
vinyl            C=Cc1nc(C=O)cs1           C=Cc1nc(C=O)[c]s1 + [H]           501.6
methyl           Cc1nc(C=O)cs1             Cc1nc(C=O)[c]s1 + [H]             501.7
ethynyl          C#Cc1nc(C=O)cs1           C#Cc1nc(C=O)[c]s1 + [H]           501.8
acetyl           CC(=O)c1nc(C=O)cs1        CC(=O)c1nc(C=O)[c]s1 + [H]        501.9
formyl           O=Cc1csc(C=O)n1           O=Cc1[c]sc(C=O)n1 + [H]           502.0
methylthio       CSc1nc(C=O)cs1            CSc1nc(C=O)[c]s1 + [H]            502.2
cyclopropyl      O=Cc1csc(C2CC2)n1         O=Cc1[c]sc(C2CC2)n1 + [H]         502.3
methoxycarbonyl  COC(=O)c1nc(C=O)cs1       COC(=O)c1nc(C=O)[c]s1 + [H]       502.3
chloro           O=Cc1csc(Cl)n1            O=Cc1[c]sc(Cl)n1 + [H]            502.4
methoxy          COc1nc(C=O)cs1            COc1nc(C=O)[c]s1 + [H]            502.5
nitro            O=Cc1csc([N+](=O)[O-])n1  O=Cc1[c]sc([N+](=O)[O-])n1 + [H]  502.7
methylsulfonyl   CS(=O)(=O)c1nc(C=O)cs1    CS(=O)(=O)c1nc(C=O)[c]s1 + [H]    503.0
carbamoyl        NC(=O)c1nc(C=O)cs1        NC(=O)c1nc(C=O)[c]s1 + [H]        503.0
mercapto         O=Cc1csc(S)n1             O=Cc1[c]sc(S)n1 + [H]             503.1
hydroxy          O=Cc1csc(O)n1             O=Cc1[c]sc(O)n1 + [H]             503.4
fluoro           O=Cc1csc(F)n1             O=Cc1[c]sc(F)n1 + [H]             503.6
carboxy          O=Cc1csc(C(=O)O)n1        O=Cc1[c]sc(C(=O)O)n1 + [H]        504.1
trifluoromethyl  O=Cc1csc(C(F)(F)F)n1      O=Cc1[c]sc(C(F)(F)F)n1 + [H]      504.2

**Deprotonation enthalpy**

substituent      molecule            product                 deprotonation enthalpy (kJ/mol)
nitro            N#CCOC[N+](=O)[O-]  N#C[CH-]OC[N+](=O)[O-]  1498.6
carboxy          N#CCOCC(=O)O        N#C[CH-]OCC(=O)O        1506.5
trifluoromethyl  N#CCOCC(F)(F)F      N#C[CH-]OCC(F)(F)F      1521.5
chloro           N#CCOCCl            N#C[CH-]OCCl            1522.0
formyl           N#CCOCC=O           N#C[CH-]OCC=O           1522.2
chloromethyl     N#CCOCCCl           N#C[CH-]OCCCl           1529.4
fluoro           N#CCOCF             N#C[CH-]OCF             1531.9
acetyl           CC(=O)COCC#N        CC(=O)CO[CH-]C#N        1534.6
acetoxy          CC(=O)OCOCC#N       CC(=O)OCO[CH-]C#N       1537.8
acetamido        CC(=O)NCOCC#N       CC(=O)NCO[CH-]C#N       1539.4
amino            N#CCOCN             N#C[CH-]OCN             1549.5
ethynyl          C#CCOCC#N           C#CCO[CH-]C#N           1549.6
benzyl           N#CCOCCc1ccccc1     N#C[CH-]OCCc1ccccc1     1551.4
aminomethyl      N#CCOCCN            N#C[CH-]OCCN            1553.3
methoxy          COCOCC#N            COCO[CH-]C#N            1553.7
isopropyl        CC(C)COCC#N         CC(C)CO[CH-]C#N         1557.2
vinyl            C=CCOCC#N           C=CCO[CH-]C#N           1559.3
ethyl            CCCOCC#N            CCCO[CH-]C#N            1563.2
methyl           CCOCC#N             CCO[CH-]C#N             1564.5
H                COCC#N              CO[CH-]C#N              1566.4